# Calculated effects of one substituent (isolated molecules, 298.15 K, machine-learned potential, ±3 kJ/mol)

## Bond dissociation enthalpy

substituent     molecule                       product                                bond dissociation enthalpy (kJ/mol)
cyclopropyl     COc1cccc(C(=O)OCC2CC2)c1       COc1c[c]cc(C(=O)OCC2CC2)c1 + [H]       472.1
isopropyl       COc1cccc(C(=O)OCC(C)C)c1       COc1c[c]cc(C(=O)OCC(C)C)c1 + [H]       472.1
ethyl           CCCOC(=O)c1cccc(OC)c1          CCCOC(=O)c1c[c]cc(OC)c1 + [H]          472.1
phenyl          COc1cccc(C(=O)OCc2ccccc2)c1    COc1c[c]cc(C(=O)OCc2ccccc2)c1 + [H]    472.1
methyl          CCOC(=O)c1cccc(OC)c1           CCOC(=O)c1c[c]cc(OC)c1 + [H]           472.2
amino           COc1cccc(C(=O)OCN)c1           COc1c[c]cc(C(=O)OCN)c1 + [H]           472.2
vinyl           C=CCOC(=O)c1cccc(OC)c1         C=CCOC(=O)c1c[c]cc(OC)c1 + [H]         472.2
ethynyl         C#CCOC(=O)c1cccc(OC)c1         C#CCOC(=O)c1c[c]cc(OC)c1 + [H]         472.7
hydroxy         COc1cccc(C(=O)OCO)c1           COc1c[c]cc(C(=O)OCO)c1 + [H]           472.8
chloro          COc1cccc(C(=O)OCCl)c1          COc1c[c]cc(C(=O)OCCl)c1 + [H]          473.1
carbamoyl       COc1cccc(C(=O)OCC(N)=O)c1      COc1c[c]cc(C(=O)OCC(N)=O)c1 + [H]      473.3
methylsulfonyl  COc1cccc(C(=O)OCS(C)(=O)=O)c1  COc1c[c]cc(C(=O)OCS(C)(=O)=O)c1 + [H]  473.6

substituent         molecule              product                        bond dissociation enthalpy (kJ/mol)
cyclopropyl         O=C(CC1CC1)OCCl       O=C(CC1CC1)O[CH]Cl + [H]       405.7
acetoxy             CC(=O)OCC(=O)OCCl     CC(=O)OCC(=O)O[CH]Cl + [H]     407.1
trifluoromethyl     O=C(CC(F)(F)F)OCCl    O=C(CC(F)(F)F)O[CH]Cl + [H]    412.4
4-pyridyl           O=C(Cc1ccncc1)OCCl    O=C(Cc1ccncc1)O[CH]Cl + [H]    412.9
benzyl              O=C(CCc1ccccc1)OCCl   O=C(CCc1ccccc1)O[CH]Cl + [H]   413.0
tert-butyl          CC(C)(C)CC(=O)OCCl    CC(C)(C)CC(=O)O[CH]Cl + [H]    413.2
ethynyl             C#CCC(=O)OCCl         C#CCC(=O)O[CH]Cl + [H]         413.6
phosphono           O=C(CP(=O)(O)O)OCCl   O=C(CP(=O)(O)O)O[CH]Cl + [H]   413.9
formyl              O=CCC(=O)OCCl         O=CCC(=O)O[CH]Cl + [H]         414.2
acetamido           CC(=O)NCC(=O)OCCl     CC(=O)NCC(=O)O[CH]Cl + [H]     414.3
methylsulfonyl      CS(=O)(=O)CC(=O)OCCl  CS(=O)(=O)CC(=O)O[CH]Cl + [H]  415.1
dimethylphosphoryl  CP(C)(=O)CC(=O)OCCl   CP(C)(=O)CC(=O)O[CH]Cl + [H]   415.7

## Hydrogenation of the C=C bond with [H][H]

substituent      molecule                     product                     reaction enthalpy (kJ/mol)
fluoro           C=CC(F)OC(=O)CF              CCC(F)OC(=O)CF              -137.7
carboxy          C=CC(OC(=O)CF)C(=O)O         CCC(OC(=O)CF)C(=O)O         -136.2
4-pyridyl        C=CC(OC(=O)CF)c1ccncc1       CCC(OC(=O)CF)c1ccncc1       -135.6
cyclopropyl      C=CC(OC(=O)CF)C1CC1          CCC(OC(=O)CF)C1CC1          -134.7
4-cyanophenyl    C=CC(OC(=O)CF)c1ccc(C#N)cc1  CCC(OC(=O)CF)c1ccc(C#N)cc1  -134.6
4-methoxyphenyl  C=CC(OC(=O)CF)c1ccc(OC)cc1   CCC(OC(=O)CF)c1ccc(OC)cc1   -133.4
H                C=CCOC(=O)CF                 CCCOC(=O)CF                 -132.9